Relaxed molecules: calculated positions (Å); atoms in the order of the SMILES, hydrogens last

{"atoms": ["C", "C", "C", "C", "C", "Br", "N", "O", "O", "H", "H", "H", "H", "H", "H"],
 "positions": [[-1.111, 2.031, -1.611], [-0.34, 1.118, -1.455], [0.557, -0.012, -1.217], [-0.063, -1.054, -0.28], [-0.392, -0.472, 1.072], [-1.213, -1.779, 2.227], [0.855, 0.013, 1.768], [0.772, 1.083, 2.346], [1.849, -0.688, 1.696], [-1.776, 2.844, -1.76], [0.795, -0.494, -2.165], [1.501, 0.348, -0.805], [0.618, -1.892, -0.148], [-0.994, -1.429, -0.705], [-1.052, 0.385, 1.033]]}

Bonds of each atom but hydrogen, with their lengths:
C1: C2 1.205, H10 1.061
C2: C1 1.205, C3 1.462
C3: C2 1.462, C4 1.532, H11 1.090, H12 1.091
C4: C3 1.532, C5 1.508, H13 1.088, H14 1.090
C5: C4 1.508, Br6 1.928, N7 1.508, H15 1.082
Br6: C5 1.928
N7: C5 1.508, O8 1.219, O9 1.218
O8: N7 1.219
O9: N7 1.218

Double bond: N7=O8
Triple bond: C1#C2

SMILES: C#CCC[C@@H](Br)[N+](=O)[O-]

{"atoms": ["C", "C", "C", "C", "C", "C", "C", "C", "C", "C", "C", "O", "O", "H", "H", "H", "H", "H", "H", "H", "H", "H", "H", "H", "H", "H", "H", "H", "H"],
 "positions": [[3.081, 1.15, 0.092], [1.968, 1.461, -0.57], [1.301, 0.565, -1.566], [-0.169, 0.26, -1.223], [-1.001, 1.51, -1.356], [-1.975, 1.86, -0.515], [-2.391, 1.009, 0.648], [-1.831, -0.4, 0.526], [-0.348, -0.367, 0.163], [0.267, -1.756, 0.226], [0.341, -2.308, 1.623], [0.234, -1.679, 2.643], [0.58, -3.638, 1.618], [3.582, 0.203, -0.067], [3.523, 1.83, 0.806], [1.487, 2.415, -0.379], [1.872, -0.36, -1.66], [1.317, 1.041, -2.551], [-0.522, -0.461, -1.973], [-0.765, 2.159, -2.195], [-2.501, 2.793, -0.675], [-3.481, 0.981, 0.708], [-2.047, 1.467, 1.581], [-2.372, -0.94, -0.259], [-1.977, -0.942, 1.46], [0.166, 0.264, 0.894], [-0.283, -2.463, -0.397], [1.294, -1.753, -0.145], [0.651, -3.9, 2.545]]}

Bonds of each atom but hydrogen, with their lengths:
C1: C2 1.332, H14 1.083, H15 1.081
C2: C1 1.332, C3 1.497, H16 1.085
C3: C2 1.497, C4 1.540, H17 1.091, H18 1.094
C4: C3 1.540, C5 1.507, C9 1.532, H19 1.099
C5: C4 1.507, C6 1.334, H20 1.087
C6: C5 1.334, C7 1.500, H21 1.083
C7: C6 1.500, C8 1.521, H22 1.092, H23 1.095
C8: C7 1.521, C9 1.527, H24 1.096, H25 1.090
C9: C4 1.532, C8 1.527, C10 1.520, H26 1.094
C10: C9 1.520, C11 1.504, H27 1.091, H28 1.092
C11: C10 1.504, O12 1.203, O13 1.351
O12: C11 1.203
O13: C11 1.351, H29 0.966

Double bonds: C1=C2, C5=C6, C11=O12

SMILES: C=CC[C@@H]1C=CCC[C@H]1CC(=O)O

{"atoms": ["C", "N", "C", "C", "C", "C", "C", "C", "C", "C", "C", "N", "C", "H", "H", "H", "H", "H", "H", "H", "H", "H", "H", "H", "H"],
 "positions": [[2.625, -2.222, -0.415], [1.76, -1.172, -0.911], [2.407, -0.111, -1.655], [0.642, -0.85, -0.16], [0.141, -1.724, 0.819], [-1.01, -1.405, 1.53], [-1.69, -0.219, 1.311], [-1.199, 0.676, 0.357], [-1.836, 1.961, 0.071], [-2.926, 2.455, 0.682], [-3.462, 3.727, 0.323], [-3.909, 4.759, 0.043], [-0.046, 0.358, -0.363], [3.46, -2.339, -1.1], [2.096, -3.173, -0.379], [3.019, -2.008, 0.585], [3.266, -0.524, -2.174], [1.733, 0.297, -2.407], [2.747, 0.71, -1.013], [0.641, -2.656, 1.029], [-1.372, -2.102, 2.273], [-2.582, 0.005, 1.877], [-1.375, 2.56, -0.705], [-3.441, 1.923, 1.468], [0.311, 1.073, -1.088]]}

Bonds of each atom but hydrogen, with their lengths:
C1: N2 1.448, H14 1.086, H15 1.089, H16 1.096
N2: C1 1.448, C3 1.448, C4 1.385
C3: N2 1.448, H17 1.085, H18 1.089, H19 1.096
C4: N2 1.385, C5 1.405, C13 1.405
C5: C4 1.405, C6 1.390, H20 1.078
C6: C5 1.390, C7 1.385, H21 1.081
C7: C6 1.385, C8 1.397, H22 1.080
C8: C7 1.397, C9 1.462, C13 1.396
C9: C8 1.462, C10 1.344, H23 1.083
C10: C9 1.344, C11 1.426, H24 1.080
C11: C10 1.426, N12 1.159
N12: C11 1.159
C13: C4 1.405, C8 1.396, H25 1.079

Double bond: C9=C10
Triple bond: C11#N12
Aromatic bonds: C4:C5, C4:C13, C5:C6, C6:C7, C7:C8, C8:C13

SMILES: CN(C)c1cccc(/C=C/C#N)c1

{"atoms": ["C", "O", "C", "C", "C", "C", "C", "C", "C", "C", "H", "H", "H", "H", "H", "H", "H", "H", "H", "H", "H", "H", "H", "H", "H", "H"],
 "positions": [[0.17, -0.002, 2.909], [-0.756, 1.039, 2.689], [-0.777, 1.453, 1.33], [-1.376, 0.41, 0.426], [-2.806, 0.07, 0.733], [-0.711, -0.2, -0.564], [0.704, -0.024, -0.983], [1.59, -1.291, -1.106], [2.246, -0.662, -2.353], [1.002, 0.242, -2.482], [1.178, 0.3, 2.606], [-0.1, -0.907, 2.357], [0.164, -0.213, 3.973], [-1.398, 2.349, 1.314], [0.232, 1.731, 1.015], [-2.903, -0.278, 1.762], [-3.18, -0.702, 0.065], [-3.441, 0.953, 0.636], [-1.261, -0.936, -1.15], [1.223, 0.718, -0.377], [2.22, -1.551, -0.258], [0.981, -2.154, -1.375], [2.491, -1.316, -3.185], [3.128, -0.083, -2.083], [1.137, 1.275, -2.795], [0.241, -0.225, -3.107]]}

Bonds of each atom but hydrogen, with their lengths:
C1: O2 1.411, H11 1.095, H12 1.094, H13 1.085
O2: C1 1.411, C3 1.421
C3: O2 1.421, C4 1.505, H14 1.090, H15 1.093
C4: C3 1.505, C5 1.502, C6 1.340
C5: C4 1.502, H16 1.091, H17 1.087, H18 1.092
C6: C4 1.340, C7 1.486, H19 1.090
C7: C6 1.486, C8 1.551, C10 1.551, H20 1.090
C8: C7 1.551, C9 1.543, H21 1.088, H22 1.090
C9: C8 1.543, C10 1.543, H23 1.086, H24 1.089
C10: C7 1.551, C9 1.543, H25 1.088, H26 1.090

Double bond: C4=C6

SMILES: COC/C(C)=C\C1CCC1